Computed conformers (gas phase, atoms numbered as in the SMILES, hydrogens last, machine-learned potential, ±0.4 kJ/mol):

COc1ccc([C@H](O)/C=C\C(=O)CCO)cc1

conformer	shape	energy above the lowest (kJ/mol)
1	C1-O2-C3-C4 1°; C5-C6-C7-O8 -170°; C6-C7-O8-H24 167°; C6-C7-C9-C10 -167°; C9-C10-C11-O12 -17°; hydrogen bond O8-H···O12 1.97 Å; hydrogen bond O15-H···O12 2.19 Å	0.0
2	C1-O2-C3-C4 0°; C5-C6-C7-O8 -133°; C6-C7-O8-H24 53°; C6-C7-C9-C10 -89°; C9-C10-C11-O12 5°; hydrogen bond O15-H···O12 2.16 Å	0.1
3	C1-O2-C3-C4 -179°; C5-C6-C7-O8 -141°; C6-C7-O8-H24 55°; C6-C7-C9-C10 -95°; C9-C10-C11-O12 12°; hydrogen bond O15-H···O12 2.15 Å	0.5
4	C1-O2-C3-C4 1°; C5-C6-C7-O8 -150°; C6-C7-O8-H24 174°; C6-C7-C9-C10 -104°; C9-C10-C11-O12 14°; hydrogen bond O15-H···O12 2.15 Å	3.7
5	C1-O2-C3-C4 -180°; C5-C6-C7-O8 31°; C6-C7-O8-H24 175°; C6-C7-C9-C10 -106°; C9-C10-C11-O12 18°; hydrogen bond O15-H···O12 2.15 Å	4.0

C=C(C)CSC

conformer	shape	energy above the lowest (kJ/mol)
1	C1-C2-C4-S5 -111°; C2-C4-S5-C6 66°	0.0
2	C1-C2-C4-S5 -10°; C2-C4-S5-C6 -73°	6.8
3	C1-C2-C4-S5 -109°; C2-C4-S5-C6 -174°	8.0
4	C1-C2-C4-S5 118°; C2-C4-S5-C6 97°	9.4
5	C1-C2-C4-S5 0°; C2-C4-S5-C6 180°	11.4

CC(C)(C=O)n1cncc1O[C@](F)(Cl)C[C@H](/C=N\O)S(C)(=O)=O

conformer	shape	energy above the lowest (kJ/mol)
1	C1-C2-C4-O5 -107°; C1-C2-N6-C7 -6°; C9-C10-O11-C12 -8°; C10-O11-C12-F13 54°; O11-C12-C15-C16 -58°	0.0
2	C1-C2-C4-O5 -98°; C1-C2-N6-C7 23°; C9-C10-O11-C12 63°; C10-O11-C12-F13 52°; O11-C12-C15-C16 57°	3.9
3	C1-C2-C4-O5 -85°; C1-C2-N6-C7 9°; C9-C10-O11-C12 0°; C10-O11-C12-F13 175°; O11-C12-C15-C16 -49°	11.6
4	C1-C2-C4-O5 33°; C1-C2-N6-C7 -112°; C9-C10-O11-C12 43°; C10-O11-C12-F13 -66°; O11-C12-C15-C16 -175°	20.1
5	C1-C2-C4-O5 100°; C1-C2-N6-C7 -17°; C9-C10-O11-C12 -42°; C10-O11-C12-F13 64°; O11-C12-C15-C16 -50°	23.2